**Reaction enthalpies from bond strengths, computed (gas phase, 298.15 K, bond dissociation enthalpies in kJ/mol, from a machine-learned potential, ±2 kJ/mol)**

O=Cc1ccnc(CO)n1 + hydrogen peroxide, OO → OCO + O=Cc1ccnc(O)n1
Broken: C-C in O=Cc1ccnc(CO)n1 420.2, O-O in hydrogen peroxide, OO 209.5
Formed: C-O in OCO 412.8, C-O in O=Cc1ccnc(O)n1 495.7
ΔH = 629.7 - 908.5 = -278.8 kJ/mol

O=Cc1ccnc(Cl)n1 + ammonia, N → Nc1ccnc(Cl)n1 + formaldehyde, C=O
Broken: C-C in O=Cc1ccnc(Cl)n1 385.1, N-H in ammonia, N 448.6
Formed: C-N in Nc1ccnc(Cl)n1 455.9, C-H in formaldehyde, C=O 368.5
ΔH = 833.7 - 824.4 = 9.3 kJ/mol

O=Cc1ccnc(O)n1 + hydrogen bromide, Br → O=CBr + Oc1ncccn1
Broken: C-C in O=Cc1ccnc(O)n1 384.7, Br-H in hydrogen bromide, Br 364.7
Formed: C-Br in O=CBr 283.1, C-H in Oc1ncccn1 447.7
ΔH = 749.4 - 730.8 = 18.6 kJ/mol

O=Cc1ccnc(S)n1 + bromine, BrBr → O=CBr + Sc1nccc(Br)n1
Broken: C-C in O=Cc1ccnc(S)n1 384.3, Br-Br in bromine, BrBr 192.5
Formed: C-Br in O=CBr 283.1, C-Br in Sc1nccc(Br)n1 321.4
ΔH = 576.8 - 604.5 = -27.7 kJ/mol

O=Cc1nccc([N+](=O)[O-])n1 + water, O → formic acid, O=CO + O=[N+]([O-])c1ccncn1
Broken: C-C in O=Cc1nccc([N+](=O)[O-])n1 383.3, O-H in water, O 496.4
Formed: C-O in formic acid, O=CO 456.8, C-H in O=[N+]([O-])c1ccncn1 462.2
ΔH = 879.7 - 919.0 = -39.3 kJ/mol